Calculated tautomers (isolated molecules, 298.15 K, ±1.5 kJ/mol)

tautomer A: tautomer B, ΔH (A to B) (kJ/mol), ΔG (A to B) (kJ/mol)
- CC(=O)CC(C)=S: CC(=O)C=C(C)S, -19, -19
- CC(=O)CC(C)=S: C=C(O)CC(=C)S, 56, 59
- CC(=O)CC(C)=S: C=C(S)CC(C)=O, 11, 10
- CC(=O)CC(C)=S: C=C(S)C=C(C)O, 35, 38
- ON=Cn1nnnc1O: O=c1nn[nH]n1C=NO, 42, 40
- ON=Cn1nnnc1O: O=c1[nH]nnn1C=NO, -30, -32
- ON=Cn1nnnc1O: O=NCn1nnnc1O, 63, 60
- ON=Cn1nnnc1O: O=NCn1nn[nH]c1=O, 22, 19
- C=CC=CC(=O)CN: C=CC=CC(O)=CN, 18, 22
- C=CC=CC(=O)CN: CCC=CC(=O)C=N, -6, -5
- C=CC=CC(=O)CN: C=CC=CC(O)C=N, 54, 56
- C=CC=CC(=O)CN: CC=CCC(=O)C=N, 0, 0